**Conformers, computed (gas phase, atoms numbered as in the SMILES, hydrogens last, machine-learned potential, ±0.1 kcal/mol)**

FC(F)(F)[C@@H]1C[C@@H]2CCO[C@@H]2O1

conformer: shape; ΔE (kcal/mol)
1: F1-C2-C5-C6 179°; 0.00
2: F1-C2-C5-C6 178°; 2.01

FC(F)(F)[C@@H]1C[C@H]2CCO[C@H]2O1

1: F1-C2-C5-C6 179°; 0.00
2: F1-C2-C5-C6 57°; 0.73